Calculated conformers (gas phase, atoms numbered as in the SMILES, hydrogens last, ±0.1 kcal/mol)

CP(C)c1cc(/C=N\O)cc2c(O)cccc12

| conformer | shape | ΔE (kcal/mol) |
| --- | --- | --- |
| 1 | C1-P2-C4-C5 104°; C5-C6-C7-N8 -179°; C7-N8-O9-H26 -180°; C11-C12-O13-H28 179° | 0.00 |
| 2 | C1-P2-C4-C5 -36°; C5-C6-C7-N8 1°; C7-N8-O9-H26 180°; C11-C12-O13-H28 -180° | 0.49 |
| 3 | C1-P2-C4-C5 -104°; C5-C6-C7-N8 -180°; C7-N8-O9-H26 179°; C11-C12-O13-H28 2° | 0.56 |
| 4 | C1-P2-C4-C5 -52°; C5-C6-C7-N8 -179°; C7-N8-O9-H26 180°; C11-C12-O13-H28 180° | 1.01 |

O=C1C[C@H]1CCO

| conformer | shape | ΔE (kcal/mol) |
| --- | --- | --- |
| 1 | C3-C4-C5-C6 144°; C4-C5-C6-O7 -69°; C5-C6-O7-H15 58°; hydrogen bond O7-H···O1 2.22 Å | 0.00 |
| 2 | C3-C4-C5-C6 69°; C4-C5-C6-O7 70°; C5-C6-O7-H15 -74°; hydrogen bond O7-H···O1 2.11 Å | 1.21 |
| 3 | C3-C4-C5-C6 -80°; C4-C5-C6-O7 -62°; C5-C6-O7-H15 178° | 1.34 |
| 4 | C3-C4-C5-C6 -83°; C4-C5-C6-O7 -60°; C5-C6-O7-H15 -69° | 1.63 |
| 5 | C3-C4-C5-C6 -76°; C4-C5-C6-O7 -61°; C5-C6-O7-H15 75° | 2.03 |

C(=N\COc1ccccc1)/Oc1ccccc1

| conformer | shape | ΔE (kcal/mol) |
| --- | --- | --- |
| 1 | C1-N2-C3-O4 -6°; N2-C3-O4-C5 -80°; C3-O4-C5-C6 -172°; N2-C1-O11-C12 0°; C1-O11-C12-C13 -93° | 0.00 |
| 2 | C1-N2-C3-O4 -6°; N2-C3-O4-C5 -81°; C3-O4-C5-C6 -170°; N2-C1-O11-C12 -1°; C1-O11-C12-C13 -87° | 0.01 |
| 3 | C1-N2-C3-O4 -112°; N2-C3-O4-C5 -74°; C3-O4-C5-C6 -169°; N2-C1-O11-C12 -4°; C1-O11-C12-C13 114° | 1.08 |
| 4 | C1-N2-C3-O4 -3°; N2-C3-O4-C5 -177°; C3-O4-C5-C6 -6°; N2-C1-O11-C12 -2°; C1-O11-C12-C13 -81° | 1.22 |

CS[C@H]1CCC=C1[N+](=O)[O-]

| conformer | shape | ΔE (kcal/mol) |
| --- | --- | --- |
| 1 | C1-S2-C3-C4 -52°; C6-C7-N8-O9 -165° | 0.00 |
| 2 | C1-S2-C3-C4 170°; C6-C7-N8-O9 7° | 0.29 |
| 3 | C1-S2-C3-C4 144°; C6-C7-N8-O9 2° | 0.42 |
| 4 | C1-S2-C3-C4 82°; C6-C7-N8-O9 7° | 0.53 |